Computed bond strengths (gas phase, 298.15 K, some bonds left out, machine-learned potential, ±2 kJ/mol)

**O=[N+]([O-])C=CCOO**

bond	radicals formed	bond dissociation enthalpy (kJ/mol)
O-O	[O]CC=C[N+](=O)[O-] + [OH] (hydroxyl radical)	186.0
C-O	[CH2]C=C[N+](=O)[O-] + [O]O	222.1
C-N	O=[N+][O-] + [CH]=CCOO	299.4
C-H	O=[N+]([O-])C=C[CH]OO + [H] (hydrogen atom)	335.9
O-H	[O]OCC=C[N+](=O)[O-] + [H] (hydrogen atom)	366.1
C-H	O=[N+]([O-])C=[C]COO + [H] (hydrogen atom)	468.1
C-H	O=[N+]([O-])[C]=CCOO + [H] (hydrogen atom)	489.9

**CC(=O)Oc1cccc(CCCO)c1**

bond	radicals formed	bond dissociation enthalpy (kJ/mol)
C-O	C[C]=O (acetyl radical) + [O]c1cccc(CCCO)c1	325.9
C-C	[CH2]c1cccc(OC(C)=O)c1 + [CH2]CO	336.5
C-C	[CH2]Cc1cccc(OC(C)=O)c1 + [CH2]O	374.5
C-H	CC(=O)Oc1cccc([CH]CCO)c1 + [H] (hydrogen atom)	379.8
C-C	[CH3] (methyl radical) + O=[C]Oc1cccc(CCCO)c1	396.3
C-H	CC(=O)Oc1cccc(CC[CH]O)c1 + [H] (hydrogen atom)	396.5
C-O	[CH2]CCc1cccc(OC(C)=O)c1 + [OH] (hydroxyl radical)	404.0
C-H	[CH2]C(=O)Oc1cccc(CCCO)c1 + [H] (hydrogen atom)	411.8
C-H	CC(=O)Oc1cccc(C[CH]CO)c1 + [H] (hydrogen atom)	417.2
C-O	CC([O])=O + OCCCc1c[c]ccc1	426.5
C-C	CC(=O)Oc1c[c]ccc1 + [CH2]CCO	443.6
O-H	CC(=O)Oc1cccc(CCC[O])c1 + [H] (hydrogen atom)	444.6
C-H	CC(=O)Oc1c[c]cc(CCCO)c1 + [H] (hydrogen atom)	471.8
C-H	CC(=O)Oc1[c]c(CCCO)ccc1 + [H] (hydrogen atom)	472.8
C-H	CC(=O)Oc1cc[c]c(CCCO)c1 + [H] (hydrogen atom)	473.7
C-H	CC(=O)Oc1[c]ccc(CCCO)c1 + [H] (hydrogen atom)	481.0

**CC(N)(C#N)CC(=O)O**

bond	radicals formed	bond dissociation enthalpy (kJ/mol)
C-C	C[C](N)C#N + [CH2]C(=O)O	293.7
C-C	[CH3] (methyl radical) + N#C[C](N)CC(=O)O	310.6
C-N	C[C](C#N)CC(=O)O + [NH2] (amino radical)	330.8
C-C	[CH2]C(C)(N)C#N + O=[C]O	394.6
C-H	CC(N)(C#N)[CH]C(=O)O + [H] (hydrogen atom)	411.0
C-H	[CH2]C(N)(C#N)CC(=O)O + [H] (hydrogen atom)	435.0
N-H	CC([NH])(C#N)CC(=O)O + [H] (hydrogen atom)	436.4
C-C	C[C](N)CC(=O)O + [C]#N	461.9
C-O	CC(N)(C#N)C[C]=O + [OH] (hydroxyl radical)	461.9
O-H	CC(N)(C#N)CC([O])=O + [H] (hydrogen atom)	467.8

**C1=CC(c2ccco2)CCC1**

bond	radicals formed	bond dissociation enthalpy (kJ/mol)
C-H	C1=C[C](c2ccco2)CCC1 + [H] (hydrogen atom)	311.8
C-H	[CH]1C=CC(c2ccco2)CC1 + [H] (hydrogen atom)	351.8
C-C	[CH]1C=CCCC1 + [c]1ccco1	403.2
C-H	[CH]1CC=CC(c2ccco2)C1 + [H] (hydrogen atom)	414.6
C-H	[CH]1CCC=CC1c1ccco1 + [H] (hydrogen atom)	418.1
C-H	[C]1=CC(c2ccco2)CCC1 + [H] (hydrogen atom)	456.9
C-H	[C]1=CCCCC1c1ccco1 + [H] (hydrogen atom)	460.0
C-H	[c]1ccc(C2C=CCCC2)o1 + [H] (hydrogen atom)	499.9
C-H	[c]1coc(C2C=CCCC2)c1 + [H] (hydrogen atom)	500.6
C-H	[c]1ccoc1C1C=CCCC1 + [H] (hydrogen atom)	502.4